Conformers of C=C/C=C\O (calculated, isolated molecules, atoms numbered as in the SMILES, hydrogens last, ±0.4 kJ/mol):

| conformer | shape | relative energy (kJ/mol) |
| --- | --- | --- |
| 1 | C1-C2-C3-C4 -179°; C3-C4-O5-H11 0° | 0.00 |
| 2 | C1-C2-C3-C4 179°; C3-C4-O5-H11 179° | 1.67 |
| 3 | C1-C2-C3-C4 -39°; C3-C4-O5-H11 -4° | 3.49 |
| 4 | C1-C2-C3-C4 0°; C3-C4-O5-H11 -180° | 10.60 |